Reaction enthalpies from bond strengths, calculated (gas phase, 298.15 K, bond dissociation enthalpies in kJ/mol, ±1.8 kJ/mol)

OCC(O)CO (glycerol) + Br (hydrogen bromide) → OCC(Br)CO + O (water)
Broken: C-O in OCC(O)CO (glycerol) 414.5, Br-H in Br (hydrogen bromide) 364.7
Formed: C-Br in OCC(Br)CO 305.7, O-H in O (water) 496.4
ΔH = 779.2 - 802.1 = -22.9 kJ/mol